A relaxed molecule, calculated positions (Å). Atoms in the order of the SMILES, hydrogens last

atom x y z
O1 -1.777 1.497 -0.182
C2 -0.585 2.242 -0.144
C3 0.691 1.466 -0.278
C4 0.886 0.145 -0.284
C5 -0.176 -0.918 -0.132
O6 -0.909 -0.790 1.088
C7 0.397 -2.315 -0.252
Cl8 1.555 -2.646 1.072
H9 -1.738 0.842 0.524
H10 -0.521 2.845 0.770
H11 -0.641 2.950 -0.972
H12 1.571 2.095 -0.368
H13 1.905 -0.212 -0.380
H14 -0.926 -0.811 -0.915
H15 -0.279 -0.895 1.809
H16 0.936 -2.438 -1.187
H17 -0.389 -3.057 -0.168

SMILES: OC/C=C\[C@H](O)CCl